Enthalpies of isomers, calculated (gas phase, 298.15 K)

C11H18O (±0.2 kcal/mol)

isomer: enthalpy above the lowest of these (kcal/mol)
C=C[C@H]1C[C@H](C)CC[C@@H]1C(C)=O: 2.4
C=C[C@H]1C[C@@H](C)CC[C@H]1C(C)=O: 2.0
C=C[C@H]1C[C@H](C)CC[C@H]1C(C)=O: 1.6
C=C[C@H]1C[C@@H](C)CC[C@@H]1C(C)=O: 0.0

C6H8FNO2 (±0.5 kcal/mol)

C#C[C@H](CF)CC[N+](=O)[O-]: 99.3
OCCOc1c[nH]c(F)c1: 25.7
C=CO[C@H](F)/C=C/C(N)=O: 17.6
NC(=O)CC(=O)/C=C/CF: 0.0